# Vibrations (calculated, gas phase, harmonic)

## COC[C@@H]1O[C@H]1B(O)O, C4H9BO4

Vibrational wavenumbers, cm⁻¹: 57, 77, 93, 143, 148, 210, 260, 346, 374, 429, 489, 530, 572, 672, 688, 769, 866, 892, 952, 1010, 1028, 1048, 1059, 1139, 1142, 1185, 1189, 1232, 1239, 1293, 1322, 1374, 1414, 1456, 1476, 1489, 1502, 1503, 1516, 3000, 3011, 3079, 3096, 3128, 3137, 3146, 3800, 3858
Zero-point energy: 90.7 kcal/mol
Entropy at 298.15 K (vibrations below 60 cm^-1 counted as 60): 410.4 J/(mol K)
Rotational constants (GHz): 4.342, 0.739, 0.679

## COC[C@@H]1O[C@H]1Br, C4H7BrO2

Vibrational wavenumbers, cm⁻¹: 71, 118, 152, 179, 217, 262, 381, 426, 602, 720, 781, 899, 948, 1014, 1031, 1115, 1141, 1180, 1189, 1235, 1261, 1285, 1329, 1406, 1468, 1484, 1498, 1501, 1524, 3010, 3016, 3076, 3094, 3143, 3148, 3204
Zero-point energy: 68.8 kcal/mol
Entropy at 298.15 K (vibrations below 60 cm^-1 counted as 60): 376.4 J/(mol K)
Rotational constants (GHz): 5.841, 0.698, 0.686

## COC[C@@H]1O[C@@H]1C#N, C5H7NO2

Vibrational wavenumbers, cm⁻¹: 45, 87, 159, 160, 228, 239, 343, 433, 440, 567, 604, 830, 852, 958, 1004, 1036, 1057, 1152, 1154, 1182, 1195, 1238, 1260, 1273, 1367, 1415, 1478, 1497, 1502, 1515, 1529, 2298, 2994, 3005, 3040, 3065, 3151, 3156, 3179
Zero-point energy: 73.9 kcal/mol
Entropy at 298.15 K (vibrations below 60 cm^-1 counted as 60): 379.1 J/(mol K)
Rotational constants (GHz): 3.193, 1.412, 1.073

## COC[C@@H]1O[C@@H]1CC#N, C6H9NO2

Vibrational wavenumbers, cm⁻¹: 21, 69, 93, 152, 177, 234, 274, 338, 362, 383, 435, 528, 707, 789, 801, 941, 949, 974, 999, 1066, 1090, 1136, 1170, 1183, 1192, 1245, 1247, 1289, 1314, 1339, 1413, 1439, 1467, 1485, 1501, 1506, 1521, 1523, 2298, 2975, 3004, 3010, 3064, 3082, 3113, 3130, 3149, 3160
Zero-point energy: 92.0 kcal/mol
Entropy at 298.15 K (vibrations below 60 cm^-1 counted as 60): 405.0 J/(mol K)
Rotational constants (GHz): 1.827, 1.511, 0.976